Conformers of CN(C)/C=C\C=C\CC(=O)O, computed (gas phase, atoms numbered as in the SMILES, hydrogens last, machine-learned potential, ±0.4 kJ/mol)

conformer	shape	ΔE (kJ/mol)
1	C1-N2-C4-C5 -5°; C4-C5-C6-C7 -177°; C6-C7-C8-C9 -113°; C7-C8-C9-O10 116°; C8-C9-O11-H24 179°	0.00
2	C1-N2-C4-C5 5°; C4-C5-C6-C7 179°; C6-C7-C8-C9 -111°; C7-C8-C9-O10 115°; C8-C9-O11-H24 179°	0.06
3	C1-N2-C4-C5 -5°; C4-C5-C6-C7 -179°; C6-C7-C8-C9 124°; C7-C8-C9-O10 8°; C8-C9-O11-H24 -179°	0.16
4	C1-N2-C4-C5 150°; C4-C5-C6-C7 175°; C6-C7-C8-C9 125°; C7-C8-C9-O10 13°; C8-C9-O11-H24 -178°	0.24
5	C1-N2-C4-C5 -5°; C4-C5-C6-C7 -175°; C6-C7-C8-C9 -7°; C7-C8-C9-O10 -22°; C8-C9-O11-H24 177°	4.44